## Calculated bonds broken and formed (isolated molecules, 298.15 K, bond dissociation enthalpies in kcal/mol, machine-learned potential, ±0.5 kcal/mol)

CC(=O)c1cc(Br)[nH]n1 + methane (C) → acetone (CC(C)=O) + Brc1ccn[nH]1; broken C-C in CC(=O)c1cc(Br)[nH]n1 103.7, C-H in methane (C) 104.7; formed C-C in acetone (CC(C)=O) 84.2, C-H in Brc1ccn[nH]1 117.2; ΔH 208.4 - 201.4 = 7.0 kcal/mol

N=C(CC(F)(F)F)C(F)(F)F + hydrogen ([H][H]) → fluoroform (FC(F)F) + N=CCC(F)(F)F; broken C-C in N=C(CC(F)(F)F)C(F)(F)F 90.6, H-H in hydrogen ([H][H]) 104.1; formed C-H in fluoroform (FC(F)F) 106.6, C-H in N=CCC(F)(F)F 95.4; ΔH 194.7 - 202.0 = -7.3 kcal/mol